Relaxed molecules, calculated positions (Å). Atoms in the order of the SMILES, hydrogens last

atom	x (Å)	y (Å)	z (Å)
C1	-0.770	2.765	-1.115
C2	-1.338	1.585	-0.869
C3	-0.849	0.310	-1.456
Br4	-2.183	-0.251	-2.808
C5	-0.673	-0.857	-0.494
C6	0.442	-0.723	0.563
C7	1.747	-0.252	-0.075
C8	0.049	0.227	1.693
C9	0.653	-2.116	1.157
H10	-1.149	3.675	-0.676
H11	0.089	2.845	-1.769
H12	-2.206	1.514	-0.223
H13	0.047	0.481	-2.045
H14	-0.461	-1.741	-1.099
H15	-1.625	-1.045	0.009
H16	1.673	0.779	-0.424
H17	2.558	-0.296	0.652
H18	2.020	-0.885	-0.922
H19	-0.074	1.249	1.343
H20	0.823	0.227	2.463
H21	-0.885	-0.090	2.160
H22	0.995	-2.819	0.397
H23	1.398	-2.084	1.953
H24	-0.276	-2.502	1.581

Bonds of each atom but hydrogen, with their lengths:
C1: C2 1.332, H10 1.079, H11 1.083
C2: C1 1.332, C3 1.486, H12 1.084
C3: C2 1.486, Br4 1.980, C5 1.523, H13 1.086
Br4: C3 1.980
C5: C3 1.523, C6 1.542, H14 1.092, H15 1.093
C6: C5 1.542, C7 1.527, C8 1.528, C9 1.529
C7: C6 1.527, H16 1.091, H17 1.090, H18 1.092
C8: C6 1.528, H19 1.087, H20 1.092, H21 1.091
C9: C6 1.529, H22 1.090, H23 1.091, H24 1.092

Double bond: C1=C2

SMILES: C=C[C@H](Br)CC(C)(C)C

atom	x (Å)	y (Å)	z (Å)
N1	-1.333	-2.193	2.403
C2	-1.355	-1.057	2.190
C3	-1.316	0.361	1.852
C4	-0.340	0.723	0.733
O5	-0.247	1.880	0.373
N6	0.388	-0.284	0.207
C7	1.326	-0.020	-0.859
C8	0.634	0.065	-2.199
F9	1.561	0.317	-3.155
F10	0.061	-1.133	-2.492
H11	-2.305	0.696	1.547
H12	-1.032	0.941	2.729
H13	0.209	-1.233	0.488
H14	2.060	-0.821	-0.902
H15	1.826	0.926	-0.670
H16	-0.137	0.833	-2.242

Bonds of each atom but hydrogen, with their lengths:
N1: C2 1.156
C2: N1 1.156, C3 1.458
C3: C2 1.458, C4 1.528, H11 1.088, H12 1.089
C4: C3 1.528, O5 1.215, N6 1.349
O5: C4 1.215
N6: C4 1.349, C7 1.444, H13 1.006
C7: N6 1.444, C8 1.511, H14 1.087, H15 1.087
C8: C7 1.511, F9 1.355, F10 1.360, H16 1.089
F9: C8 1.355
F10: C8 1.360

Double bond: C4=O5
Triple bond: N1#C2

SMILES: N#CCC(=O)NCC(F)F

atom	x (Å)	y (Å)	z (Å)
O1	-0.886	0.787	2.536
C2	-0.652	0.320	1.460
N3	-1.351	-0.514	0.620
C4	-0.404	-0.422	-0.479
C5	0.156	-1.754	-0.917
F6	0.709	-2.431	0.088
F7	-0.800	-2.524	-1.444
F8	1.096	-1.571	-1.851
C9	0.506	0.425	0.446
C10	0.836	1.817	-0.013
F11	-0.309	2.426	-0.503
H12	-2.318	-0.796	0.629
H13	-0.768	0.108	-1.358
H14	1.404	-0.093	0.778
H15	1.203	2.411	0.822
H16	1.575	1.809	-0.815

Bonds of each atom but hydrogen, with their lengths:
O1: C2 1.196
C2: O1 1.196, N3 1.375, C9 1.543
N3: C2 1.375, C4 1.454, H12 1.007
C4: N3 1.454, C5 1.510, C9 1.550, H13 1.089
C5: C4 1.510, F6 1.332, F7 1.336, F8 1.338
F6: C5 1.332
F7: C5 1.336
F8: C5 1.338
C9: C2 1.543, C4 1.550, C10 1.502, H14 1.089
C10: C9 1.502, F11 1.386, H15 1.088, H16 1.091
F11: C10 1.386

Double bond: O1=C2

SMILES: O=C1N[C@H](C(F)(F)F)[C@H]1CF

atom	x (Å)	y (Å)	z (Å)
O1	2.264	-0.986	0.503
P2	1.248	-1.209	-0.521
O3	1.710	-1.144	-2.033
O4	0.590	-2.662	-0.445
C5	-0.098	-0.061	-0.530
C6	-0.135	0.925	0.371
C7	-1.245	1.914	0.464
S8	-2.080	1.830	2.077
H9	2.507	-1.658	-2.200
H10	0.726	-3.041	0.428
H11	-0.884	-0.185	-1.265
H12	0.667	1.010	1.095
H13	-1.964	1.786	-0.341
H14	-0.855	2.932	0.419
H15	-2.451	0.548	1.976

Bonds of each atom but hydrogen, with their lengths:
O1: P2 1.460
P2: O1 1.460, O3 1.582, O4 1.597, C5 1.769
O3: P2 1.582, H9 0.963
O4: P2 1.597, H10 0.961
C5: P2 1.769, C6 1.336, H11 1.083
C6: C5 1.336, C7 1.490, H12 1.084
C7: C6 1.490, S8 1.818, H13 1.087, H14 1.091
S8: C7 1.818, H15 1.338

Double bonds: O1=P2, C5=C6

SMILES: O=P(O)(O)/C=C/CS

atom	x (Å)	y (Å)	z (Å)
C1	1.182	-1.440	-2.356
C2	1.189	-0.192	-1.530
O3	1.839	0.798	-1.736
O4	0.342	-0.305	-0.480
C5	0.273	0.860	0.345
C6	-0.823	0.621	1.330
C7	-2.162	0.417	0.847
N8	-3.226	0.269	0.414
N9	-0.521	0.618	2.576
O10	-1.623	0.412	3.375
H11	1.866	-1.325	-3.188
H12	1.476	-2.287	-1.739
H13	0.174	-1.630	-2.719
H14	0.061	1.732	-0.273
H15	1.209	1.017	0.875
H16	-1.254	0.435	4.262

Bonds of each atom but hydrogen, with their lengths:
C1: C2 1.497, H11 1.083, H12 1.088, H13 1.088
C2: C1 1.497, O3 1.202, O4 1.354
O3: C2 1.202
O4: C2 1.354, C5 1.429
C5: O4 1.429, C6 1.493, H14 1.090, H15 1.087
C6: C5 1.493, C7 1.438, N9 1.282
C7: C6 1.438, N8 1.158
N8: C7 1.158
N9: C6 1.282, O10 1.377
O10: N9 1.377, H16 0.961

Double bonds: C2=O3, C6=N9
Triple bond: C7#N8

SMILES: CC(=O)OC/C(C#N)=N/O

atom	x (Å)	y (Å)	z (Å)
C1	2.423	-1.692	1.896
S2	2.168	-0.006	1.453
O3	2.691	0.820	2.499
O4	2.592	0.176	0.098
C5	0.380	0.198	1.507
C6	-0.282	-0.370	0.288
S7	-0.769	-1.912	0.144
O8	-0.372	0.589	-0.644
C9	-0.863	0.242	-1.922
O10	-2.269	0.161	-1.931
C11	-2.927	1.330	-2.086
F12	-4.216	1.066	-2.104
F13	-2.679	2.190	-1.099
F14	-2.599	1.941	-3.227
H15	3.497	-1.848	1.823
H16	1.890	-2.332	1.201
H17	2.084	-1.842	2.918
H18	0.246	1.278	1.557
H19	0.022	-0.275	2.416
H20	-0.507	-0.742	-2.205
H21	-0.508	1.024	-2.585

Bonds of each atom but hydrogen, with their lengths:
C1: S2 1.762, H15 1.088, H16 1.085, H17 1.087
S2: C1 1.762, O3 1.432, O4 1.431, C5 1.800
O3: S2 1.432
O4: S2 1.431
C5: S2 1.800, C6 1.499, H18 1.089, H19 1.085
C6: C5 1.499, S7 1.623, O8 1.340
S7: C6 1.623
O8: C6 1.340, C9 1.412
C9: O8 1.412, O10 1.408, H20 1.084, H21 1.085
O10: C9 1.408, C11 1.350
C11: O10 1.350, F12 1.316, F13 1.332, F14 1.335
F12: C11 1.316
F13: C11 1.332
F14: C11 1.335

Double bonds: S2=O3, S2=O4, C6=S7

SMILES: CS(=O)(=O)CC(=S)OCOC(F)(F)F